Relaxed molecules: calculated positions (nm); atoms in the order of the SMILES, hydrogens last

19
C6H10F2O
C 0.0033 -0.0360 -0.1963
C 0.0725 0.0300 -0.0776
C 0.2214 -0.0017 -0.0745
C 0.0081 -0.0150 0.0504
O 0.0316 0.0657 0.1665
C -0.1002 0.0603 0.1127
C -0.1993 -0.0098 0.1997
F -0.3051 -0.0500 0.1243
F -0.2476 0.0750 0.2937
H -0.1027 -0.0111 -0.1996
H 0.0490 -0.0038 -0.2898
H 0.0123 -0.1446 -0.1906
H 0.0595 0.1383 -0.0838
H 0.2704 0.0339 -0.1650
H 0.2693 0.0451 0.0113
H 0.2373 -0.1095 -0.0680
H 0.0132 -0.1219 0.0704
H -0.1363 0.1516 0.0665
H -0.1567 -0.0965 0.2501

Bonds of each atom but hydrogen, with their lengths:
C1: C2 0.1524, H10 0.1089, H11 0.1089, H12 0.1091
C2: C1 0.1524, C3 0.1523, C4 0.1502, H13 0.1093
C3: C2 0.1523, H14 0.1089, H15 0.1088, H16 0.1092
C4: C2 0.1502, O5 0.1433, C6 0.1459, H17 0.1089
O5: C4 0.1433, C6 0.1425
C6: C4 0.1459, O5 0.1425, C7 0.1493, H18 0.1085
C7: C6 0.1493, F8 0.1360, F9 0.1355, H19 0.1090
F8: C7 0.1360
F9: C7 0.1355

SMILES: CC(C)[C@H]1O[C@@H]1C(F)F

14
C5H5NO3
N -0.0165 -0.0529 0.2730
C -0.0480 -0.0957 0.1703
C -0.0882 -0.1429 0.0382
C -0.1092 -0.0298 -0.0623
O -0.1896 -0.0430 -0.1511
C -0.0267 0.0961 -0.0476
C 0.1213 0.0682 -0.0489
O 0.1715 -0.0401 -0.0629
O 0.1919 0.1811 -0.0338
H -0.1803 -0.2004 0.0446
H -0.0093 -0.2067 -0.0015
H -0.0508 0.1456 0.0467
H -0.0515 0.1641 -0.1287
H 0.2852 0.1563 -0.0360

Bonds of each atom but hydrogen, with their lengths:
N1: C2 0.1156
C2: N1 0.1156, C3 0.1459
C3: C2 0.1459, C4 0.1528, H10 0.1088, H11 0.1090
C4: C3 0.1528, O5 0.1205, C6 0.1512
O5: C4 0.1205
C6: C4 0.1512, C7 0.1506, H12 0.1092, H13 0.1087
C7: C6 0.1506, O8 0.1202, O9 0.1340
O8: C7 0.1202
O9: C7 0.1340, H14 0.0966

Double bonds: C4=O5, C7=O8
Triple bond: N1#C2

SMILES: N#CCC(=O)CC(=O)O

26
C12H11NO2
C -0.3103 0.0448 -0.1392
C -0.3054 0.1476 -0.0295
O -0.3944 0.1612 0.0511
C -0.1824 0.2382 -0.0244
C -0.0555 0.1678 -0.0538
C 0.0373 0.1775 -0.1525
C 0.1351 0.0767 -0.1263
C 0.0947 0.0123 -0.0133
C 0.1500 -0.0976 0.0640
C 0.2695 -0.1591 0.0264
C 0.3184 -0.2635 0.1033
N 0.2580 -0.3105 0.2131
C 0.1439 -0.2509 0.2481
C 0.0861 -0.1456 0.1783
O -0.0219 0.0673 0.0319
H -0.2918 0.0919 -0.2358
H -0.2314 -0.0288 -0.1240
H -0.4071 -0.0043 -0.1389
H -0.1963 0.3166 -0.0991
H -0.1806 0.2853 0.0739
H 0.0361 0.2481 -0.2337
H 0.2235 0.0553 -0.1836
H 0.3240 -0.1265 -0.0610
H 0.4111 -0.3122 0.0757
H 0.0956 -0.2895 0.3370
H -0.0065 -0.1019 0.2122

Bonds of each atom but hydrogen, with their lengths:
C1: C2 0.1504, H16 0.1091, H17 0.1090, H18 0.1085
C2: C1 0.1504, O3 0.1208, C4 0.1529
O3: C2 0.1208
C4: C2 0.1529, C5 0.1481, H19 0.1092, H20 0.1090
C5: C4 0.1481, C6 0.1358, O15 0.1363
C6: C5 0.1358, C7 0.1429, H21 0.1076
C7: C6 0.1429, C8 0.1362, H22 0.1075
C8: C7 0.1362, C9 0.1453, O15 0.1366
C9: C8 0.1453, C10 0.1396, C14 0.1395
C10: C9 0.1396, C11 0.1386, H23 0.1080
C11: C10 0.1386, N12 0.1338, H24 0.1083
N12: C11 0.1338, C13 0.1334
C13: N12 0.1334, C14 0.1389, H25 0.1083
C14: C9 0.1395, C13 0.1389, H26 0.1079
O15: C5 0.1363, C8 0.1366

Double bond: C2=O3
Aromatic bonds: C5:C6, C5:O15, C6:C7, C7:C8, C8:O15, C9:C10, C9:C14, C10:C11, C11:N12, N12:C13, C13:C14

SMILES: CC(=O)Cc1ccc(-c2ccncc2)o1

20
C7H10O2S
C 0.2984 0.0478 -0.0966
O 0.2229 0.1670 -0.0913
C 0.0939 0.1514 -0.1465
C 0.0073 0.0565 -0.0695
C -0.0567 -0.0551 -0.1156
C -0.1323 -0.1209 -0.0147
C -0.1236 -0.0590 0.1070
C -0.1885 -0.1002 0.2350
O -0.2766 -0.0018 0.2871
S -0.0236 0.0811 0.0980
H 0.2528 -0.0314 -0.0368
H 0.3086 0.0127 -0.1998
H 0.3968 0.0710 -0.0567
H 0.0506 0.2512 -0.1474
H 0.1003 0.1154 -0.2499
H -0.0500 -0.0883 -0.2182
H -0.1899 -0.2109 -0.0304
H -0.1144 -0.1166 0.3130
H -0.2405 -0.1949 0.2177
H -0.3355 0.0250 0.2162

Bonds of each atom but hydrogen, with their lengths:
C1: O2 0.1412, H11 0.1092, H12 0.1095, H13 0.1087
O2: C1 0.1412, C3 0.1412
C3: O2 0.1412, C4 0.1498, H14 0.1088, H15 0.1097
C4: C3 0.1498, C5 0.1367, S10 0.1721
C5: C4 0.1367, C6 0.1422, H16 0.1080
C6: C5 0.1422, C7 0.1368, H17 0.1080
C7: C6 0.1368, C8 0.1493, S10 0.1724
C8: C7 0.1493, O9 0.1420, H18 0.1088, H19 0.1094
O9: C8 0.1420, H20 0.0960
S10: C4 0.1721, C7 0.1724

Aromatic bonds: C4:C5, C4:S10, C5:C6, C6:C7, C7:S10

SMILES: COCc1ccc(CO)s1

28
C13H10F3NS
F 0.3400 0.3877 0.2175
C 0.2630 0.3069 0.2917
F 0.3439 0.2502 0.3825
F 0.1771 0.3842 0.3584
C 0.1939 0.2039 0.2076
C 0.0564 0.1855 0.2155
C -0.0048 0.0883 0.1373
C 0.0710 0.0092 0.0513
C 0.0077 -0.0970 -0.0307
C -0.0792 -0.2020 0.0296
N -0.1380 -0.0925 -0.0463
C -0.1895 -0.1236 -0.1732
C -0.2665 -0.2301 -0.2104
C -0.3073 -0.2218 -0.3468
C -0.2603 -0.1103 -0.4094
S -0.1665 -0.0127 -0.3035
C 0.2089 0.0289 0.0437
C 0.2704 0.1258 0.1215
H -0.0026 0.2470 0.2816
H -0.1119 0.0744 0.1409
H 0.0633 -0.1278 -0.1186
H -0.0984 -0.1988 0.1359
H -0.0784 -0.2999 -0.0167
H -0.2939 -0.3097 -0.1430
H -0.3685 -0.2959 -0.3958
H -0.2750 -0.0799 -0.5116
H 0.2681 -0.0315 -0.0238
H 0.3772 0.1413 0.1151

Bonds of each atom but hydrogen, with their lengths:
F1: C2 0.1340
C2: F1 0.1340, F3 0.1342, F4 0.1334, C5 0.1499
F3: C2 0.1342
F4: C2 0.1334
C5: C2 0.1499, C6 0.1390, C18 0.1392
C6: C5 0.1390, C7 0.1390, H19 0.1079
C7: C6 0.1390, C8 0.1393, H20 0.1081
C8: C7 0.1393, C9 0.1484, C17 0.1395
C9: C8 0.1484, C10 0.1490, N11 0.1466, H21 0.1085
C10: C9 0.1490, N11 0.1456, H22 0.1081, H23 0.1083
N11: C9 0.1466, C10 0.1456, C12 0.1404
C12: N11 0.1404, C13 0.1366, S16 0.1726
C13: C12 0.1366, C14 0.1426, H24 0.1078
C14: C13 0.1426, C15 0.1362, H25 0.1079
C15: C14 0.1362, S16 0.1719, H26 0.1076
S16: C12 0.1726, C15 0.1719
C17: C8 0.1395, C18 0.1387, H27 0.1082
C18: C5 0.1392, C17 0.1387, H28 0.1081

Aromatic bonds: C5:C6, C5:C18, C6:C7, C7:C8, C8:C17, C12:C13, C12:S16, C13:C14, C14:C15, C15:S16, C17:C18

SMILES: FC(F)(F)c1ccc([C@H]2CN2c2cccs2)cc1

22
C6H14OSi
C 0.0440 -0.1885 -0.0124
Si -0.0586 -0.0345 -0.0370
C -0.0495 0.0211 -0.2149
C -0.2361 -0.0712 0.0089
C -0.0006 0.1042 0.0738
C 0.0957 0.0786 0.1894
C 0.1398 0.1553 0.0694
O 0.2251 0.0936 -0.0236
H 0.1484 -0.1702 -0.0379
H 0.0393 -0.2237 0.0907
H 0.0068 -0.2687 -0.0763
H -0.0859 -0.0563 -0.2827
H 0.0535 0.0446 -0.2415
H -0.1097 0.1107 -0.2312
H -0.2768 -0.1511 -0.0533
H -0.2993 0.0168 -0.0047
H -0.2442 -0.1024 0.1131
H -0.0747 0.1810 0.0933
H 0.1342 -0.0219 0.1994
H 0.0810 0.1320 0.2822
H 0.1551 0.2620 0.0798
H 0.3126 0.0887 0.0154

Bonds of each atom but hydrogen, with their lengths:
C1: Si2 0.1867, H9 0.1090, H10 0.1090, H11 0.1091
Si2: C1 0.1867, C3 0.1866, C4 0.1870, C5 0.1868
C3: Si2 0.1866, H12 0.1091, H13 0.1089, H14 0.1092
C4: Si2 0.1870, H15 0.1091, H16 0.1092, H17 0.1091
C5: Si2 0.1868, C6 0.1526, C7 0.1495, H18 0.1085
C6: C5 0.1526, C7 0.1491, H19 0.1081, H20 0.1081
C7: C5 0.1495, C6 0.1491, O8 0.1405, H21 0.1083
O8: C7 0.1405, H22 0.0959

SMILES: C[Si](C)(C)[C@H]1C[C@H]1O